# Computed heats of reaction (gas phase, 298.15 K, machine-learned potential, ±2 kJ/mol)

{"reaction": "NCC=CCC=O + water, O = NCC(O)CCC=O", "delta_h_kj_per_mol": -59.6, "delta_g_kj_per_mol": -5.9}
{"reaction": "NCC=CCC=O + hydroxylamine, NO = NCC=CCC=NO + water, O", "delta_h_kj_per_mol": -54.2, "delta_g_kj_per_mol": -48.3}
{"reaction": "CC(=O)OC=CC=CO + water, O = acetic acid, CC(=O)O + OC=CC=CO", "delta_h_kj_per_mol": -3.2, "delta_g_kj_per_mol": -6.5}
{"reaction": "CC(=O)OC=CC=CO + ethylene, C=C = CC(=O)OC1C=CC(O)CC1", "delta_h_kj_per_mol": -159.5, "delta_g_kj_per_mol": -102.7}
{"reaction": "CC(C)c1ccnnn1 + methane, C = propane, CCC + Cc1ccnnn1", "delta_h_kj_per_mol": 18.0, "delta_g_kj_per_mol": 8.1}
{"reaction": "CC(C)c1ccnnn1 + nitric acid, O[N+](=O)[O-] = CC(C)c1nnncc1[N+](=O)[O-] + water, O", "delta_h_kj_per_mol": -92.7, "delta_g_kj_per_mol": -86.7}
{"reaction": "CC(C)(C)C(=O)CC=O + methane, C = CC(=O)C(C)(C)C + acetaldehyde, CC=O", "delta_h_kj_per_mol": 4.2, "delta_g_kj_per_mol": -5.1}
{"reaction": "CC(C)(C)C(=O)CC=O + methylamine, CN = CN=C(CC=O)C(C)(C)C + water, O", "delta_h_kj_per_mol": 1.1, "delta_g_kj_per_mol": 7.5}
{"reaction": "C=CC(C=O)C1CO1 + hydrogen, [H][H] = CCC(C=O)C1CO1", "delta_h_kj_per_mol": -131.1, "delta_g_kj_per_mol": -94.3}
{"reaction": "C=CC(C=O)C1CO1 + water, O = O=CC(CCO)C1CO1", "delta_h_kj_per_mol": -46.6, "delta_g_kj_per_mol": 3.1}
{"reaction": "2-diazomethylfuran, [N-]=[N+]=Cc1ccco1 + nitric acid, O[N+](=O)[O-] = [N-]=[N+]=Cc1ccc([N+](=O)[O-])o1 + water, O", "delta_h_kj_per_mol": -109.7, "delta_g_kj_per_mol": -103.9}
{"reaction": "2-diazomethylfuran, [N-]=[N+]=Cc1ccco1 + chlorine, ClCl = [N-]=[N+]=Cc1occc1Cl + hydrogen chloride, Cl", "delta_h_kj_per_mol": -111.8, "delta_g_kj_per_mol": -110.2}
{"reaction": "O=[N+]([O-])C1(CCO)CS1 = O=CCC1([N+](=O)[O-])CS1 + hydrogen, [H][H]", "delta_h_kj_per_mol": 77.8, "delta_g_kj_per_mol": 41.7}
{"reaction": "O=[N+]([O-])C1(CCO)CS1 = C=CC1([N+](=O)[O-])CS1 + water, O", "delta_h_kj_per_mol": 47.6, "delta_g_kj_per_mol": 1.1}
{"reaction": "SC=CC1CCC1 + hydrogen chloride, Cl = SC(Cl)CC1CCC1", "delta_h_kj_per_mol": -53.3, "delta_g_kj_per_mol": -6.8}
{"reaction": "SC=CC1CCC1 + 1,3-butadiene, C=CC=C = SC1CC=CCC1C1CCC1", "delta_h_kj_per_mol": -167.8, "delta_g_kj_per_mol": -102.4}
{"reaction": "OCCCCBr + chlorine, ClCl = OCCCC(Cl)Br + hydrogen chloride, Cl", "delta_h_kj_per_mol": -112.9, "delta_g_kj_per_mol": -109.6}
{"reaction": "OCCCCBr = C=CCCO + hydrogen bromide, Br", "delta_h_kj_per_mol": 68.4, "delta_g_kj_per_mol": 23.5}
{"reaction": "C=CC(=O)CCC#N + hydrogen chloride, Cl = N#CCCC(=O)CCCl", "delta_h_kj_per_mol": -56.7, "delta_g_kj_per_mol": -12.4}
{"reaction": "C=CC(=O)CCC#N + hydrogen chloride, Cl = CC(Cl)C(=O)CCC#N", "delta_h_kj_per_mol": -57.5, "delta_g_kj_per_mol": -11.8}
{"reaction": "CC#CC(O)COC + chlorine, ClCl = COCC(O)C#CCCl + hydrogen chloride, Cl", "delta_h_kj_per_mol": -100.3, "delta_g_kj_per_mol": -96.4}
{"reaction": "CC#CC(O)COC = CC#CC=COC + water, O", "delta_h_kj_per_mol": 10.9, "delta_g_kj_per_mol": -34.1}
{"reaction": "C=CCC(O)C(O)C=O + methane, C = ethylene, C=C + CCC(O)C(O)C=O", "delta_h_kj_per_mol": 23.3, "delta_g_kj_per_mol": 19.6}
{"reaction": "C=CCC(O)C(O)C=O + chlorine, ClCl = C=CCC(O)(Cl)C(O)C=O + hydrogen chloride, Cl", "delta_h_kj_per_mol": -140.9, "delta_g_kj_per_mol": -136.3}